Electron affinities of radicals, calculated (gas phase, 298.15 K, ±0.5 kcal/mol)

{"radical": "[CH2]C(=O)NCC([SiH3])CN", "anion": "[CH2-]C(=O)NCC([SiH3])CN", "electron_affinity_kcal_per_mol": 42.1}
{"radical": "CC(=O)[N]CC([SiH3])CN", "anion": "CC(=O)[N-]CC([SiH3])CN", "electron_affinity_kcal_per_mol": 69.0}
{"radical": "[CH2]C(=O)OC(CN)Cc1ccc(C)cc1", "anion": "[CH2-]C(=O)OC(CN)Cc1ccc(C)cc1", "electron_affinity_kcal_per_mol": 46.9}
{"radical": "CC(=O)OC(C[NH])Cc1ccc(C)cc1", "anion": "CC(=O)OC(C[NH-])Cc1ccc(C)cc1", "electron_affinity_kcal_per_mol": 28.1}
{"radical": "[CH2]C(=O)OCC(C)CN", "anion": "[CH2-]C(=O)OCC(C)CN", "electron_affinity_kcal_per_mol": 45.7}
{"radical": "CC(=O)OCC(C)C[NH]", "anion": "CC(=O)OCC(C)C[NH-]", "electron_affinity_kcal_per_mol": 22.3}
{"radical": "CC(C)(C)CC(C[NH])c1ccc([N+](=O)[O-])cc1", "anion": "CC(C)(C)CC(C[NH-])c1ccc([N+](=O)[O-])cc1", "electron_affinity_kcal_per_mol": 34.1}
{"radical": "CC(C)C(C)C[NH]", "anion": "CC(C)C(C)C[NH-]", "electron_affinity_kcal_per_mol": 18.4}
{"radical": "CC(C)C(C[NH])CCN", "anion": "CC(C)C(C[NH-])CCN", "electron_affinity_kcal_per_mol": 27.9}
{"radical": "CC(C)C(CN)CC[NH]", "anion": "CC(C)C(CN)CC[NH-]", "electron_affinity_kcal_per_mol": 25.6}
{"radical": "CC(C)CCC[NH]", "anion": "CC(C)CCC[NH-]", "electron_affinity_kcal_per_mol": 17.8}